Geometry and vibrations, calculated (gas phase, Å, at the energy minimum):

**O=[N+]([O-])c1ccc(-c2cc(C3CC3)no2)cc1, C12H10N2O3**

27
C12H10N2O3
C -0.28 2.12 -1.40
H 0.65 -3.94 0.77
O 1.49 5.81 -1.31
H -1.04 1.87 -2.13
O 2.74 5.24 0.37
H -2.08 -4.65 2.06
H 0.37 -1.39 1.15
C -1.37 -3.94 1.67
N -1.88 -1.72 -1.24
H -0.30 -5.47 0.47
C 1.11 1.49 0.48
C -1.21 -2.22 -0.22
C -0.30 -1.26 0.32
H 0.00 4.13 -2.12
O -1.42 -0.41 -1.39
H -2.22 -4.11 -0.37
C -1.46 -3.60 0.21
C 1.27 3.67 -0.47
C 1.69 2.75 0.48
H 1.42 0.76 1.21
C 0.12 1.17 -0.46
N 1.88 5.01 -0.47
C 0.29 3.38 -1.41
H -1.12 -3.13 2.35
C -0.48 -0.16 -0.46
H 2.45 3.02 1.19
C -0.31 -4.42 0.73

Frequencies (harmonic, cm-1): 18, 49, 55, 71, 72, 120, 155, 206, 246, 270, 316, 393, 413, 433, 462, 494, 500, 535, 635, 647, 666, 701, 704, 733, 769, 792, 805, 839, 848, 865, 880, 914, 927, 948, 967, 987, 1001, 1014, 1034, 1049, 1061, 1081, 1090, 1124, 1134, 1134, 1201, 1206, 1220, 1224, 1301, 1335, 1345, 1364, 1384, 1438, 1473, 1477, 1509, 1520, 1557, 1585, 1633, 1654, 1666, 3149, 3153, 3200, 3201, 3217, 3237, 3237, 3238, 3250, 3269
Zero-point energy: 535 kJ/mol
Entropy at 298.15 K (vibrations below 60 cm^-1 counted as 60): 501.3 J/(mol K)
Rotational constants (GHz): 1.748, 0.177, 0.163

**O=[N+]([O-])c1ccc(-c2cc(C3CCC3)no2)cc1, C13H12N2O3**

30
C13H12N2O3
C 4.39 -0.73 2.11
H 2.88 -2.09 3.12
C -2.60 -0.42 -1.58
N 0.92 -2.33 -0.40
H -4.52 -0.18 -2.52
O -5.94 1.74 -2.53
N -5.10 2.33 -1.87
C 2.98 -1.27 2.42
C 1.50 -1.37 0.28
H 3.15 -2.61 0.70
H 5.14 -1.51 2.22
H 3.55 0.42 0.45
H -3.08 3.24 -0.42
H -1.02 2.00 0.21
O -0.29 -1.80 -0.86
C 3.95 -0.58 0.64
C -1.61 0.20 -0.81
H 4.72 0.16 2.64
C 0.70 -0.20 0.30
H 2.30 -0.46 2.72
C -1.78 1.52 -0.39
O -5.19 3.48 -1.49
H 0.91 0.74 0.78
C -3.75 0.28 -1.93
C -0.40 -0.53 -0.43
C -2.92 2.22 -0.73
C -3.89 1.59 -1.50
H -2.46 -1.44 -1.90
H 4.66 -0.82 -0.15
C 2.82 -1.59 0.92

Frequencies (harmonic, cm-1): 17, 43, 53, 58, 58, 102, 120, 188, 197, 242, 283, 307, 387, 413, 421, 446, 500, 501, 533, 577, 637, 668, 702, 705, 711, 735, 770, 790, 812, 849, 864, 870, 880, 920, 941, 942, 956, 966, 987, 1000, 1001, 1032, 1035, 1045, 1081, 1124, 1132, 1134, 1200, 1210, 1218, 1246, 1258, 1262, 1274, 1287, 1302, 1334, 1344, 1350, 1384, 1436, 1471, 1485, 1493, 1506, 1519, 1548, 1584, 1630, 1654, 1664, 3062, 3064, 3074, 3093, 3124, 3128, 3141, 3201, 3215, 3237, 3237, 3271
Zero-point energy: 612 kJ/mol
Entropy at 298.15 K (vibrations below 60 cm^-1 counted as 60): 522.8 J/(mol K)
Rotational constants (GHz): 1.514, 0.149, 0.139

**O=[N+]([O-])c1ccc(-c2cc([C@H]3CO3)no2)cc1, C11H8N2O4**

25
C11H8N2O4
H 2.24 1.58 -0.00
N -1.15 2.39 1.47
C 2.11 0.56 -0.34
H -4.39 0.80 0.04
C 0.88 -0.07 -0.16
O 0.01 1.88 0.91
H -3.55 2.48 2.52
C 2.98 -1.41 -1.35
C -2.05 1.44 1.34
C 3.17 -0.11 -0.93
C -3.43 1.67 1.82
H 4.13 0.36 -1.07
C -1.53 0.29 0.71
O 3.89 -3.27 -2.36
N 4.10 -2.13 -1.97
H -5.51 1.78 1.12
C 1.77 -2.07 -1.19
H -0.23 -1.89 -0.46
C 0.72 -1.39 -0.60
O -4.16 0.48 2.13
H 1.67 -3.09 -1.53
O 5.16 -1.54 -2.07
C -4.57 1.26 1.00
H -2.04 -0.63 0.50
C -0.23 0.63 0.46

Frequencies (harmonic, cm-1): 19, 49, 55, 68, 71, 121, 154, 207, 246, 272, 319, 408, 413, 444, 464, 501, 503, 535, 637, 669, 678, 702, 709, 736, 770, 818, 849, 862, 866, 880, 902, 960, 968, 988, 993, 1001, 1028, 1034, 1074, 1101, 1124, 1134, 1161, 1173, 1201, 1215, 1271, 1298, 1334, 1345, 1384, 1389, 1439, 1482, 1513, 1527, 1559, 1586, 1632, 1654, 1664, 3115, 3173, 3202, 3215, 3217, 3238, 3238, 3282
Zero-point energy: 472 kJ/mol
Entropy at 298.15 K (vibrations below 60 cm^-1 counted as 60): 499.0 J/(mol K)
Rotational constants (GHz): 1.768, 0.176, 0.162

**OB(O)c1cc(-c2ccc(F)cc2)no1, C9H7BFNO3**

22
C9H7BFNO3
C -1.08 1.72 -1.37
H 0.44 0.32 2.16
H -0.37 1.89 0.68
B -1.73 3.05 -1.86
H -2.19 4.86 -1.38
C 0.92 -2.26 -0.00
H 0.75 -2.52 -1.04
N -0.47 -0.41 -1.67
H 1.54 -1.29 3.69
C 0.75 -0.65 1.78
H 1.85 -4.13 0.52
O -1.07 0.69 -2.25
H -2.17 2.35 -3.62
C 1.36 -1.54 2.66
C -0.51 1.31 -0.21
C -0.14 -0.05 -0.45
O -1.77 4.09 -1.00
C 1.74 -2.78 2.17
C 1.53 -3.16 0.85
O -2.25 3.16 -3.11
C 0.52 -1.00 0.45
F 2.33 -3.65 3.00

Frequencies (harmonic, cm-1): 8, 46, 72, 79, 133, 161, 241, 244, 363, 377, 389, 418, 430, 494, 518, 535, 575, 576, 621, 639, 644, 687, 720, 739, 829, 834, 839, 861, 960, 962, 972, 981, 987, 1027, 1035, 1045, 1076, 1118, 1146, 1179, 1256, 1269, 1313, 1324, 1355, 1408, 1460, 1469, 1498, 1571, 1630, 1649, 1663, 3197, 3207, 3220, 3221, 3279, 3859, 3860
Zero-point energy: 408 kJ/mol
Entropy at 298.15 K (vibrations below 60 cm^-1 counted as 60): 468.3 J/(mol K)
Rotational constants (GHz): 2.302, 0.231, 0.210

**OB(O)c1cc(O)no1, C3H4BNO4**

13
C3H4BNO4
O 2.06 -0.20 1.86
C -0.75 0.55 -0.67
H 1.89 -1.13 1.72
C 0.18 0.02 0.17
H 2.07 2.23 1.81
N -0.89 -1.71 -0.78
C -1.38 -0.58 -1.23
B 1.26 0.61 1.13
H -2.61 -1.46 -2.34
O -2.37 -0.55 -2.13
O 0.11 -1.33 0.11
O 1.38 1.96 1.20
H -0.95 1.59 -0.86

Frequencies (harmonic, cm-1): 65, 121, 129, 319, 339, 366, 430, 484, 527, 569, 573, 618, 692, 724, 729, 830, 960, 974, 1021, 1040, 1049, 1108, 1217, 1264, 1359, 1468, 1536, 1547, 1655, 3291, 3804, 3857, 3860
Zero-point energy: 230 kJ/mol
Entropy at 298.15 K (vibrations below 60 cm^-1 counted as 60): 370.9 J/(mol K)
Rotational constants (GHz): 4.473, 0.978, 0.803